# Bond strengths (computed, isolated molecules, 298.15 K, ±0.6 kcal/mol)

## OCc1nc2ccc(C(F)(F)F)cc2[nH]1

bond  radicals formed                         bond dissociation enthalpy (kcal/mol)
C-F   OCc1nc2ccc([C](F)F)cc2[nH]1 + [F]       120.0
C-H   OCc1nc2[c]cc(C(F)(F)F)cc2[nH]1 + [H]    114.9
C-H   OCc1nc2ccc(C(F)(F)F)[c]c2[nH]1 + [H]    114.9
C-H   OCc1nc2c[c]c(C(F)(F)F)cc2[nH]1 + [H]    114.2
C-C   OCc1nc2cc[c]cc2[nH]1 + F[C](F)F         111.7
C-C   [CH2]O + FC(F)(F)c1ccc2n[c][nH]c2c1     106.3
O-H   [O]Cc1nc2ccc(C(F)(F)F)cc2[nH]1 + [H]    105.4
N-H   OCC1=Nc2ccc(C(F)(F)F)cc2[N]1 + [H]      103.8
C-H   O[CH]c1nc2ccc(C(F)(F)F)cc2[nH]1 + [H]   84.1
C-O   [OH] + [CH2]c1nc2ccc(C(F)(F)F)cc2[nH]1  82.7

## OCc1nc2ccc(C3CC3)cc2[nH]1

bond  radicals formed                      bond dissociation enthalpy (kcal/mol)
C-H   OCc1nc2[c]cc(C3CC3)cc2[nH]1 + [H]    114.3
C-H   OCc1nc2ccc(C3CC3)[c]c2[nH]1 + [H]    113.2
C-C   OCc1nc2cc[c]cc2[nH]1 + [CH]1CC1      112.6
C-H   OCc1nc2c[c]c(C3CC3)cc2[nH]1 + [H]    112.4
C-H   OCc1nc2ccc(C3[CH]C3)cc2[nH]1 + [H]   108.0
C-C   [CH2]O + [c]1nc2ccc(C3CC3)cc2[nH]1   105.6
O-H   [O]Cc1nc2ccc(C3CC3)cc2[nH]1 + [H]    104.8
C-H   OCc1nc2ccc([C]3CC3)cc2[nH]1 + [H]    97.0
N-H   OCC1=Nc2ccc(C3CC3)cc2[N]1 + [H]      94.5
C-H   O[CH]c1nc2ccc(C3CC3)cc2[nH]1 + [H]   84.7
C-O   [OH] + [CH2]c1nc2ccc(C3CC3)cc2[nH]1  81.8

## OCc1nc2ccc(F)cc2[nH]1

bond  radicals formed                  bond dissociation enthalpy (kcal/mol)
C-F   OCc1nc2cc[c]cc2[nH]1 + [F]       126.3
C-H   OCc1nc2ccc(F)[c]c2[nH]1 + [H]    116.1
C-H   OCc1nc2c[c]c(F)cc2[nH]1 + [H]    115.5
C-H   OCc1nc2[c]cc(F)cc2[nH]1 + [H]    114.8
C-C   [CH2]O + Fc1ccc2n[c][nH]c2c1     105.9
O-H   [O]Cc1nc2ccc(F)cc2[nH]1 + [H]    105.0
N-H   OCC1=Nc2ccc(F)cc2[N]1 + [H]      101.2
C-H   O[CH]c1nc2ccc(F)cc2[nH]1 + [H]   84.0
C-O   [OH] + [CH2]c1nc2ccc(F)cc2[nH]1  82.1

## OCc1nc2ccc(O)cc2[nH]1

bond  radicals formed                  bond dissociation enthalpy (kcal/mol)
C-H   OCc1nc2ccc(O)[c]c2[nH]1 + [H]    114.6
C-H   OCc1nc2[c]cc(O)cc2[nH]1 + [H]    114.5
C-H   OCc1nc2c[c]c(O)cc2[nH]1 + [H]    113.6
C-O   OCc1nc2cc[c]cc2[nH]1 + [OH]      111.0
C-C   [CH2]O + Oc1ccc2n[c][nH]c2c1     105.7
O-H   [O]Cc1nc2ccc(O)cc2[nH]1 + [H]    104.9
N-H   OCC1=Nc2ccc(O)cc2[N]1 + [H]      94.2
C-H   O[CH]c1nc2ccc(O)cc2[nH]1 + [H]   83.9
O-H   [O]c1ccc2nc(CO)[nH]c2c1 + [H]    83.4
C-O   [OH] + [CH2]c1nc2ccc(O)cc2[nH]1  81.5